Electron affinities of radicals, calculated (gas phase, 298.15 K, ±0.02 eV)

radical	anion	electron affinity (eV)
CCOc1cc([N]O)c(NC)c(C(=O)OC)c1	CCOc1cc([N-]O)c(NC)c(C(=O)OC)c1	1.410
CCOc1cc(N[O])c(NC)c(C(=O)OC)c1	CCOc1cc(N[O-])c(NC)c(C(=O)OC)c1	1.276
CCC[N]S(=O)(=O)CC=O	CCC[N-]S(=O)(=O)CC=O	3.326
CCCNS(=O)(=O)[CH]C=O	CCCNS(=O)(=O)[CH-]C=O	3.202
C=CC=CC(=O)[S]	C=CC=CC(=O)[S-]	3.013
NCCCC([CH]C(N)=O)CN	NCCCC([CH-]C(N)=O)CN	1.837
[NH]C(=O)CC(CN)CCCN	[NH-]C(=O)CC(CN)CCCN	3.068
[O]B(O)C1=CCC1	[O-]B(O)C1=CCC1	3.156
CCC1CCC([O])C1	CCC1CCC([O-])C1	1.888
[CH2]S(=O)CCOO	[CH2-]S(=O)CCOO	2.248
CS(=O)[CH]COO	CS(=O)[CH-]COO	2.315
CS(=O)CCO[O]	CS(=O)CCO[O-]	1.915
CN([CH]C(=O)O)C(=O)CC(F)(F)F	CN([CH-]C(=O)O)C(=O)CC(F)(F)F	2.482
CN(CC([O])=O)C(=O)CC(F)(F)F	CN(CC(=O)[O-])C(=O)CC(F)(F)F	4.214
CN(CC(=O)O)C(=O)[CH]C(F)(F)F	CN(CC(=O)O)C(=O)[CH-]C(F)(F)F	3.356
NC[C](O)C(=O)OCS	NC[C-](O)C(=O)OCS	1.575
NCC([O])C(=O)OCS	NCC([O-])C(=O)OCS	2.666
NCC(O)C(=O)OC[S]	NCC(O)C(=O)OC[S-]	2.832
C=CCC([O])C=CCN	C=CCC([O-])C=CCN	2.296
[CH2]C(=O)OC=CCOC(C=C)SC	C=CC(OCC=COC([CH2-])=O)SC	2.337